Computed isomers (isolated molecules, 298.15 K):

C15H21NO2S (±3 kJ/mol)

| isomer | enthalpy above the lowest of these (kJ/mol) |
| --- | --- |
| C#C[C@@H]1[C@@H](C)C[C@H]1NC(=O)[C@H]1CCOC[C@H]2S[C@H]2C1 | 330 |
| c1cc(CO[C@@]23CCC[C@@H]2[C@@H]2NCC[C@H]2CS3)co1 | 168 |
| O=S(=O)(N[C@@H]1Cc2ccccc21)C1CCCCCC1 | 162 |
| c1ccc(CO[C@@H]2C[C@@H]3SCNC[C@@H]3CCO2)cc1 | 139 |
| O=S(=O)(c1ccncc1)[C@]12CCCC[C@H]1CCCC2 | 65 |
| O=S(=O)(c1ccccc1)[C@@H]1CC[C@H]2CCCC[C@@H]2N1 | 44 |
| O=S(=O)([C@@H]1CCc2ccccc2C1)[C@@H]1CCCCN1 | 43 |
| COC(=O)[C@@](C)(SC1CCCCC1)c1ccccn1 | 28 |
| O=S(=O)(N[C@@H]1CCCc2ccccc21)C1CCCC1 | 27 |
| O=S(=O)(Nc1ccccc1)[C@@H]1CC[C@@H]2CCCC[C@H]21 | 26 |
| COC(=O)c1ccc2c(c1)CCS[C@@H]2C(C)(C)CN | 9 |
| C[C@@H]1CC[C@@H]2C[C@H](S(N)(=O)=O)Cc3ccccc3[C@H]21 | 0 |

C11H14O3S (±1 kJ/mol)

| isomer | enthalpy above the lowest of these (kJ/mol) |
| --- | --- |
| CS(=O)(=O)C/C=C\c1cccc(CO)c1 | 1 |
| CS(=O)(=O)C/C=C/c1cccc(CO)c1 | 0 |

C9H13NS (±0.9 kJ/mol)

| isomer | enthalpy above the lowest of these (kJ/mol) |
| --- | --- |
| C#CN1CCCCC[C@@H]2S[C@H]21 | 16 |
| C#CN1CCCCC[C@@H]2S[C@@H]21 | 0 |